Conformers, calculated (isolated molecules, atoms numbered as in the SMILES, hydrogens last, machine-learned potential, ±0.1 kcal/mol):

**c1ccc2c(c1)C[C@@H]1CCCC[C@H]21**

conformer: shape | ΔE (kcal/mol)
1: C7 on C8 equatorial; C4 on C13 axial | 0.00
2: C7 on C8 axial; C4 on C13 equatorial | 0.57
3: differs in other angles | 3.48
4: differs in other angles | 3.68

**c1ccc2c(c1)C[C@@H]1CCCCCC[C@H]1C2**

conformer: shape; ΔE (kcal/mol)
1: differs in other angles; 0.00
2: differs in other angles; 1.00
3: differs in other angles; 1.24
4: differs in other angles; 1.38
5: differs in other angles; 1.66

**c1ccc2c(c1)C[C@H]1CCCCCC[C@H]1C2**

1: differs in other angles; 0.00
2: differs in other angles; 1.47
3: differs in other angles; 2.65
4: differs in other angles; 2.91

**c1ccc2c(c1)C[C@@H]1CCN[C@@H]1O2**

1: differs in other angles; 0.00
2: differs in other angles; 0.72
3: differs in other angles; 2.99
4: differs in other angles; 3.02

**c1ccc2c(c1)C[C@@H]1CCN[C@H]21**

1: differs in other angles; 0.00
2: differs in other angles; 0.53

**c1ccc2c(c1)C[C@@H]1NCN[C@@H]21**

1: differs in other angles; 0.00
2: differs in other angles; 0.58